Computed positions (Å) and forces (kcal/mol/Å, ±0.2), one bond to hydrogen stretched or pressed. Atoms in the order of the SMILES, hydrogens last

molecule                              bond    relaxed length (Å)  length (Å)  force on H, away from its neighbour (kcal/mol/Å)  energy above the relaxed shape (kcal/mol)
Fc1ccc(N2C[C@H]2Br)cc1                C7–H14  1.079               0.992       90.7                                              3.6
COC(=O)c1ccnc(-c2ccccc2)n1            C1–H17  1.088               1.196       -62.2                                             3.8
C/C=N\C(=O)COC                        C2–H12  1.088               1.307       -90.8                                             12.2
CP(C)/C=C\C=C\S                       C6–H17  1.083               0.997       89.3                                              3.6
O[C@H](Cc1ccc(F)cc1)c1ccccc1          C3–H19  1.091               1.201       -60.4                                             3.7
COCC(=O)C(=O)Cc1ccc([N+](=O)[O-])cc1  C3–H21  1.097               1.010       81.8                                              3.3

Fc1ccc(N2C[C@H]2Br)cc1

18
positions, forces
F 0.257 -1.647 3.614 0.1 -0.1 0.2
C 0.193 -0.989 2.444 -0.1 -0.1 0.0
C -1.018 -0.464 2.037 -0.6 0.4 -0.2
C -1.079 0.214 0.824 0.1 -0.1 0.3
C 0.063 0.356 0.042 -0.2 0.0 -0.3
N 0.024 1.103 -1.161 0.8 -0.1 0.7
C -1.018 0.825 -2.149 30.5 -71.6 39.9
C 0.390 0.437 -2.372 0.6 -0.6 0.8
Br 1.514 1.378 -3.598 -0.1 0.1 -0.2
C 1.274 -0.180 0.478 0.5 -0.3 0.1
C 1.343 -0.860 1.686 0.2 0.2 0.0
H -1.892 -0.586 2.658 0.3 0.0 -0.1
H -2.015 0.640 0.489 0.1 0.0 0.0
H -1.382 1.625 -2.610 -32.9 73.5 -41.8
H -1.717 0.026 -1.934 0.9 -1.0 0.4
H 0.663 -0.607 -2.322 0.1 -0.2 0.1
H 2.161 -0.054 -0.127 -0.2 0.0 0.0
H 2.271 -1.283 2.041 -0.1 0.0 0.0

COC(=O)c1ccnc(-c2ccccc2)n1

26
positions, forces
C -2.915 -0.515 -3.481 25.9 -23.5 -43.4
O -1.991 -0.509 -2.385 -1.9 -0.1 -3.9
C -1.572 -1.717 -2.023 0.5 -1.5 0.6
O -1.918 -2.749 -2.544 0.2 0.6 0.4
C -0.603 -1.680 -0.874 0.1 -0.4 -0.4
C -0.097 -2.880 -0.398 -0.3 0.2 -0.2
C 0.793 -2.782 0.661 0.4 0.2 0.3
N 1.149 -1.617 1.195 -0.2 -0.1 -0.1
C 0.602 -0.516 0.660 0.0 -0.7 -0.4
C 0.984 0.791 1.237 -0.2 0.4 0.2
C 0.448 1.970 0.714 0.6 0.4 0.3
C 0.805 3.198 1.255 -0.7 -0.4 -0.8
C 1.697 3.260 2.321 0.6 0.1 0.7
C 2.233 2.088 2.844 -0.5 -0.4 -0.6
C 1.879 0.857 2.307 0.4 0.9 0.0
N -0.265 -0.502 -0.361 0.0 0.4 0.3
H -2.407 -1.007 -4.446 -26.9 25.7 49.9
H -3.805 -1.080 -3.219 1.3 -1.2 -1.7
H -3.155 0.525 -3.658 1.0 0.0 -1.8
H -0.390 -3.820 -0.836 0.0 -0.1 0.0
H 1.240 -3.666 1.098 -0.1 0.2 0.0
H -0.242 1.909 -0.115 -0.1 0.0 0.1
H 0.387 4.107 0.845 0.2 -0.1 0.2
H 1.974 4.217 2.741 -0.1 -0.2 -0.2
H 2.928 2.132 3.670 0.0 0.0 0.2
H 2.290 -0.059 2.704 -0.1 -0.2 0.0

C/C=N\C(=O)COC

17
positions, forces
C 1.946 1.806 -0.863 1.7 4.4 1.9
C 1.367 1.872 0.513 14.1 59.8 48.4
N 0.612 1.019 1.075 6.4 10.5 -1.2
C 0.257 -0.170 0.418 -0.6 -2.0 -1.1
O 1.016 -1.094 0.265 -0.1 0.3 0.1
C -1.210 -0.191 0.016 0.3 0.2 0.1
O -1.594 -1.348 -0.655 0.1 0.0 0.1
C -1.753 -2.456 0.213 0.0 0.1 -0.5
H 3.033 1.753 -0.793 -0.2 0.0 0.2
H 1.595 0.941 -1.420 -0.6 -0.3 0.9
H 1.704 2.720 -1.406 0.0 -0.2 0.1
H 1.676 2.926 1.221 -21.1 -73.0 -49.7
H -1.380 0.655 -0.654 0.1 -0.1 0.1
H -1.809 -0.017 0.918 -0.2 0.2 0.2
H -2.081 -3.288 -0.401 0.0 0.1 0.2
H -0.814 -2.713 0.702 0.1 0.0 0.1
H -2.515 -2.241 0.968 0.1 -0.1 0.2

CP(C)/C=C\C=C\S

19
positions, forces
C 1.873 0.677 -1.804 0.5 -0.4 -0.4
P 0.187 0.742 -1.074 -0.1 0.1 0.0
C 0.046 2.566 -0.883 0.1 0.0 -0.2
C 0.619 0.324 0.638 -0.1 -0.3 0.2
C 0.026 -0.640 1.368 0.0 -0.9 1.8
C -1.049 -1.503 0.921 29.5 -9.8 79.8
C -1.580 -2.439 1.723 1.4 0.4 2.5
S -2.869 -3.549 1.338 -0.4 0.0 -0.6
H 2.199 -0.360 -1.879 -0.2 0.4 0.0
H 1.848 1.101 -2.808 -0.1 -0.2 0.3
H 2.596 1.233 -1.204 -0.1 0.1 0.0
H -0.861 2.807 -0.332 -0.2 0.0 0.1
H -0.022 3.025 -1.869 -0.1 0.0 0.0
H 0.904 2.985 -0.356 0.0 -0.1 0.0
H 1.417 0.896 1.105 0.1 0.2 0.0
H 0.368 -0.803 2.386 0.3 0.3 0.1
H -1.387 -1.384 -0.009 -30.5 10.6 -83.3
H -1.214 -2.568 2.735 -0.2 -0.2 -0.4
H -3.072 -3.121 0.086 -0.1 -0.2 0.1

O[C@H](Cc1ccc(F)cc1)c1ccccc1

29
positions, forces
O 1.167 -3.045 -0.044 0.2 0.4 0.3
C 0.970 -1.648 -0.216 -2.5 -1.5 2.2
C 1.235 -1.022 1.154 -36.7 -19.3 33.7
C 1.182 0.478 1.114 -1.4 -0.3 1.5
C 2.309 1.215 0.749 -0.3 -0.3 -0.1
C 2.264 2.602 0.650 -1.3 0.1 0.3
C 1.068 3.241 0.922 0.8 -0.3 0.0
F 1.014 4.582 0.831 0.0 -0.2 0.0
C -0.070 2.549 1.290 0.3 0.6 -0.4
C -0.003 1.164 1.381 -0.4 -0.5 -0.1
C -0.413 -1.323 -0.726 0.1 0.3 -0.3
C -0.600 -0.297 -1.649 -0.2 -0.4 0.1
C -1.880 0.047 -2.073 0.5 0.1 0.0
C -2.983 -0.637 -1.578 -0.8 0.2 -0.4
C -2.803 -1.667 -0.659 -0.2 0.0 -0.1
C -1.525 -2.006 -0.233 0.9 0.0 0.0
H 0.926 -3.481 -0.865 -0.1 -0.2 -0.5
H 1.703 -1.249 -0.925 0.4 0.6 0.3
H 0.420 -1.455 1.922 41.2 21.5 -38.6
H 2.216 -1.363 1.486 -1.5 -0.7 1.6
H 3.238 0.700 0.542 0.2 -0.1 0.1
H 3.132 3.181 0.373 0.3 0.2 -0.1
H -0.983 3.088 1.494 -0.1 0.1 0.1
H -0.889 0.606 1.654 0.5 0.2 0.0
H 0.260 0.240 -2.029 0.0 0.1 -0.1
H -2.012 0.847 -2.789 -0.1 0.0 0.0
H -3.978 -0.373 -1.909 0.4 -0.1 0.2
H -3.659 -2.203 -0.274 -0.3 -0.1 0.1
H -1.380 -2.807 0.479 0.0 -0.2 0.3

COCC(=O)C(=O)Cc1ccc([N+](=O)[O-])cc1

28
positions, forces
C 2.137 3.427 0.007 0.4 -0.4 0.1
O 2.395 3.096 -1.345 -0.5 2.9 -0.7
C 2.306 1.729 -1.592 -36.4 39.6 -53.9
C 0.880 1.227 -1.681 -1.2 0.8 -1.9
O -0.097 1.918 -1.517 -0.5 0.0 0.2
C 0.718 -0.263 -2.021 -0.1 0.3 0.3
O 1.697 -0.923 -2.283 0.5 0.0 0.0
C -0.684 -0.822 -1.964 -0.3 0.4 0.1
C -1.026 -1.141 -0.528 0.1 -0.5 0.3
C -1.789 -0.262 0.239 -0.1 0.5 -0.8
C -2.087 -0.555 1.563 -0.1 -0.3 0.6
C -1.601 -1.734 2.104 0.0 -0.3 -0.4
N -1.921 -2.059 3.500 -0.1 0.9 0.2
O -1.481 -3.104 3.953 -0.1 0.1 0.1
O -2.608 -1.261 4.123 0.5 -0.7 -0.2
C -0.828 -2.623 1.373 -0.1 0.0 0.3
C -0.542 -2.316 0.051 -0.1 0.3 -0.4
H 2.839 2.911 0.669 -0.2 0.2 0.2
H 2.281 4.499 0.100 0.0 -0.2 0.1
H 1.115 3.175 0.292 0.0 0.1 0.0
H 2.788 1.178 -0.896 39.7 -43.8 56.6
H 2.794 1.521 -2.545 -1.3 0.8 -0.9
H -0.701 -1.725 -2.571 0.0 -0.2 -0.1
H -1.383 -0.089 -2.360 0.0 -0.2 0.0
H -2.148 0.657 -0.203 0.1 -0.3 0.1
H -2.683 0.106 2.171 -0.1 0.1 0.0
H -0.471 -3.528 1.838 0.0 -0.1 0.0
H 0.060 -2.994 -0.539 -0.1 0.1 0.1